**Reaction enthalpies from bond strengths (calculated, isolated molecules, 298.15 K, bond dissociation enthalpies in kcal/mol, from a machine-learned potential, ±0.5 kcal/mol)**

C=NC(C)=O + methane, C → C=NC + acetaldehyde, CC=O
Broken: N-C in C=NC(C)=O 73.6, C-H in methane, C 104.7
Formed: N-C in C=NC 72.7, C-H in acetaldehyde, CC=O 89.1
ΔH = 178.3 - 161.8 = 16.5 kcal/mol

NC(=O)c1nc(F)co1 + hydrogen chloride, Cl → NCl + O=Cc1nc(F)co1
Broken: N-C in NC(=O)c1nc(F)co1 104.0, Cl-H in hydrogen chloride, Cl 103.0
Formed: N-Cl in NCl 61.3, C-H in O=Cc1nc(F)co1 93.4
ΔH = 207.0 - 154.7 = 52.3 kcal/mol